## Effects of one substituent, calculated (isolated molecules, 298.15 K, machine-learned potential, ±0.02 eV)

### Bond dissociation enthalpy

substituent: molecule | product | bond dissociation enthalpy (eV)
- ethyl: CCc1cnc(C(=O)OC)cn1 | CCc1cnc(C(=O)OC)[c]n1 + [H] | 4.711
- hydroxymethyl: COC(=O)c1cnc(CO)cn1 | COC(=O)c1[c]nc(CO)cn1 + [H] | 4.775
- acetamido: COC(=O)c1cnc(NC(C)=O)cn1 | COC(=O)c1[c]nc(NC(C)=O)cn1 + [H] | 4.754
- acetyl: COC(=O)c1cnc(C(C)=O)cn1 | COC(=O)c1[c]nc(C(C)=O)cn1 + [H] | 4.747
- cyano: COC(=O)c1cnc(C#N)cn1 | COC(=O)c1[c]nc(C#N)cn1 + [H] | 4.774
- phenyl: COC(=O)c1cnc(-c2ccccc2)cn1 | COC(=O)c1[c]nc(-c2ccccc2)cn1 + [H] | 4.712
- methoxy: COC(=O)c1cnc(OC)cn1 | COC(=O)c1[c]nc(OC)cn1 + [H] | 4.757
- vinyl: C=Cc1cnc(C(=O)OC)cn1 | C=Cc1cnc(C(=O)OC)[c]n1 + [H] | 4.709
- hydroxy: COC(=O)c1cnc(O)cn1 | COC(=O)c1[c]nc(O)cn1 + [H] | 4.782
- methoxycarbonyl: COC(=O)c1cnc(C(=O)OC)cn1 | COC(=O)c1[c]nc(C(=O)OC)cn1 + [H] | 4.738
- cyclopropyl: COC(=O)c1cnc(C2CC2)cn1 | COC(=O)c1[c]nc(C2CC2)cn1 + [H] | 4.715
- bromo: COC(=O)c1cnc(Br)cn1 | COC(=O)c1[c]nc(Br)cn1 + [H] | 4.773

- trifluoromethyl: FC(F)(F)N1CCN(Cc2ccccc2)CC1 | FC(F)(F)N1[CH]CN(Cc2ccccc2)CC1 + [H] | 4.181
- methyl: CN1CCN(Cc2ccccc2)CC1 | CN1[CH]CN(Cc2ccccc2)CC1 + [H] | 4.035
- amino: NN1CCN(Cc2ccccc2)CC1 | NN1[CH]CN(Cc2ccccc2)CC1 + [H] | 4.077
- fluoro: FN1CCN(Cc2ccccc2)CC1 | FN1[CH]CN(Cc2ccccc2)CC1 + [H] | 4.227
- cyclopropyl: c1ccc(CN2CCN(C3CC3)CC2)cc1 | [CH]1CN(Cc2ccccc2)CCN1C1CC1 + [H] | 4.141
- H: c1ccc(CN2CCNCC2)cc1 | [CH]1CN(Cc2ccccc2)CCN1 + [H] | 4.026
- methylthio: CSN1CCN(Cc2ccccc2)CC1 | CSN1[CH]CN(Cc2ccccc2)CC1 + [H] | 4.016
- acetyl: CC(=O)N1CCN(Cc2ccccc2)CC1 | CC(=O)N1[CH]CN(Cc2ccccc2)CC1 + [H] | 4.037
- isopropyl: CC(C)N1CCN(Cc2ccccc2)CC1 | CC(C)N1[CH]CN(Cc2ccccc2)CC1 + [H] | 3.836
- dimethylamino: CN(C)N1CCN(Cc2ccccc2)CC1 | CN(C)N1[CH]CN(Cc2ccccc2)CC1 + [H] | 4.037
- methoxycarbonyl: COC(=O)N1CCN(Cc2ccccc2)CC1 | COC(=O)N1[CH]CN(Cc2ccccc2)CC1 + [H] | 4.086
- ethynyl: C#CN1CCN(Cc2ccccc2)CC1 | C#CN1[CH]CN(Cc2ccccc2)CC1 + [H] | 4.095

### Proton affinity

substituent: molecule | product | proton affinity (eV)
- carboxy: O=C(O)c1csc(C2CC2)n1 | O=C(O)c1csc(C2CC2)[nH+]1 | 9.534
- cyclopropyl: c1sc(C2CC2)nc1C1CC1 | c1sc(C2CC2)[nH+]c1C1CC1 | 9.779
- tert-butyl: CC(C)(C)c1csc(C2CC2)n1 | CC(C)(C)c1csc(C2CC2)[nH+]1 | 9.880
- isopropyl: CC(C)c1csc(C2CC2)n1 | CC(C)c1csc(C2CC2)[nH+]1 | 9.831
- dimethylamino: CN(C)c1csc(C2CC2)n1 | CN(C)c1csc(C2CC2)[nH+]1 | 9.828
- bromo: Brc1csc(C2CC2)n1 | Brc1csc(C2CC2)[nH+]1 | 9.423
- vinyl: C=Cc1csc(C2CC2)n1 | C=Cc1csc(C2CC2)[nH+]1 | 9.688
- hydroxymethyl: OCc1csc(C2CC2)n1 | OCc1csc(C2CC2)[nH+]1 | 9.832
- methylthio: CSc1csc(C2CC2)n1 | CSc1csc(C2CC2)[nH+]1 | 9.703
- formyl: O=Cc1csc(C2CC2)n1 | O=Cc1csc(C2CC2)[nH+]1 | 9.483
- hydroxy: Oc1csc(C2CC2)n1 | Oc1csc(C2CC2)[nH+]1 | 9.498
- mercapto: Sc1csc(C2CC2)n1 | Sc1csc(C2CC2)[nH+]1 | 9.558